**Enthalpies of isomers, calculated (isolated molecules, 298.15 K)**

**C5H9NO2S (±0.018 eV)**

isomer	ΔH relative to the lowest isomer listed (eV)
CS[C@H]1C[N@]1OC(C)=O	1.289
COC(=O)[C@H]1C[N@]1SC	0.530
COC(=O)N1C[C@H]1SC	0.000

**C7H11F3OSi (±0.01 eV)**

isomer	ΔH relative to the lowest isomer listed (eV)
FC(F)(F)O[C@H]1C=CCC[C@@H]1[SiH3]	0.012
FC(F)(F)O[C@H]1C=CCC[C@H]1[SiH3]	0.000

**C6H7N9O2S (±0.012 eV)**

isomer	ΔH relative to the lowest isomer listed (eV)
N[C@H]1c2cnnnc2[C@@H]1NS(=O)(=O)c1nnn[nH]1	0.043
N[C@H]1c2cnnnc2[C@H]1NS(=O)(=O)c1nnn[nH]1	0.000

**C7H12ClNO (±0.009 eV)**

isomer	ΔH relative to the lowest isomer listed (eV)
NC(=O)[C@@H]1CC[C@H](Cl)CC1	0.039
NC(=O)[C@@H]1CC[C@@H](Cl)CC1	0.000

**C17H31NO2S (±0.013 eV)**

isomer	ΔH relative to the lowest isomer listed (eV)
CC(C)(C)[C@H]1CC[C@H]2[C@H](S(C)(=O)=O)CC[C@@H]3CCN[C@]32C1	0.769
CC(C)(C)[C@H]1CC[C@H]2[C@@H](S(C)(=O)=O)CC[C@H]3CCN[C@@]32C1	0.366
CC(C)(C)[C@H]1CC[C@H]2[C@H](S(C)(=O)=O)CC[C@H]3CCN[C@]32C1	0.090
CC(C)(C)[C@H]1CC[C@H]2[C@H](S(C)(=O)=O)CC[C@@H]3CCN[C@@]32C1	0.000

**C5H10N2OS (±0.018 eV)**

isomer	ΔH relative to the lowest isomer listed (eV)
C=CCNC(=S)NOC	2.658
COC[C@](N)(C#N)SC	1.328
CC(=O)N[C@H]1CNCS1	0.000

**C17H23N3S (±0.013 eV)**

isomer	ΔH relative to the lowest isomer listed (eV)
c1cc(NC[C@H]2CSC[C@@H]3CCCC[C@H]32)c2cn[nH]c2c1	0.187
c1cc(NC[C@H]2CSC[C@H]3CCCC[C@H]23)c2cn[nH]c2c1	0.044
c1cc(NC[C@H]2CSC[C@@H]3CCCC[C@@H]32)c2cn[nH]c2c1	0.004
c1cc(NC[C@H]2CSC[C@H]3CCCC[C@@H]23)c2cn[nH]c2c1	0.000

**C5H8ClNO3 (±0.02 eV)**

isomer	ΔH relative to the lowest isomer listed (eV)
O=C(O)[C@H]1CN(Cl)CCO1	1.506
CC(=O)[C@H](N)C(=O)OCCl	0.461
CC(=O)CNC(=O)OCCl	0.080
CC(=O)COC(=O)NCCl	0.026
O=C(O)N1CCO[C@H](Cl)C1	0.000